Conformers, calculated (isolated molecules, atoms numbered as in the SMILES, hydrogens last, ±0.1 kcal/mol):

**C#Cc1ccc([C@H](C)[C@]23CCCCC[C@H]2NCC[C@@H]3C=C)cc1**

conformer: shape, energy above the lowest (kcal/mol)
- 1: C5-C6-C7-C8 -135°; C6-C7-C9-C10 -61°; C18-C19-C20-C21 97°; C7 on C9 equatorial; C10 on C9 axial; C14 on C15 equatorial; C20 on C19 axial, 0.00
- 2: C5-C6-C7-C8 -137°; C6-C7-C9-C10 67°; C18-C19-C20-C21 136°; C7 on C9 axial; C10 on C9 equatorial; C14 on C15 axial; C20 on C19 equatorial, 1.17
- 3: C5-C6-C7-C8 48°; C6-C7-C9-C10 100°; C18-C19-C20-C21 -8°; C7 on C9 axial; C10 on C9 equatorial; C14 on C15 axial; C20 on C19 equatorial, 2.30
- 4: C5-C6-C7-C8 -125°; C6-C7-C9-C10 71°; C18-C19-C20-C21 102°; C7 on C9 equatorial; C10 on C9 axial; C14 on C15 equatorial; C20 on C19 axial, 2.92
- 5: C5-C6-C7-C8 57°; C6-C7-C9-C10 -55°; C18-C19-C20-C21 93°; C7 on C9 equatorial; C10 on C9 axial; C14 on C15 equatorial; C20 on C19 axial, 3.83

**C#Cc1ccc([C@H](C)[C@@]23CCCCC[C@H]2NCC[C@H]3C=C)cc1**

- 1: C5-C6-C7-C8 62°; C6-C7-C9-C10 61°; C18-C19-C20-C21 -127°; C7 on C9 axial; C10 on C9 equatorial; C14 on C15 equatorial; C20 on C19 equatorial, 0.00
- 2: C5-C6-C7-C8 60°; C6-C7-C9-C10 61°; C18-C19-C20-C21 -7°; C7 on C9 axial; C10 on C9 equatorial; C14 on C15 equatorial; C20 on C19 equatorial, 1.40
- 3: C5-C6-C7-C8 47°; C6-C7-C9-C10 -71°; C18-C19-C20-C21 -119°; C7 on C9 axial; C10 on C9 equatorial; C14 on C15 equatorial; C20 on C19 equatorial, 1.77
- 4: C5-C6-C7-C8 48°; C6-C7-C9-C10 -72°; C18-C19-C20-C21 -5°; C7 on C9 axial; C10 on C9 equatorial; C14 on C15 equatorial; C20 on C19 equatorial, 2.61
- 5: C5-C6-C7-C8 -123°; C6-C7-C9-C10 179°; C18-C19-C20-C21 0°; C7 on C9 axial; C10 on C9 equatorial; C14 on C15 equatorial; C20 on C19 equatorial, 2.87

**CC(C)CC(=O)SCCCl**

- 1: C1-C2-C4-C5 174°; C2-C4-C5-O6 -52°; C4-C5-S7-C8 180°; C5-S7-C8-C9 80°; S7-C8-C9-Cl10 177°, 0.00
- 2: C1-C2-C4-C5 173°; C2-C4-C5-O6 -50°; C4-C5-S7-C8 179°; C5-S7-C8-C9 -79°; S7-C8-C9-Cl10 -179°, 0.03
- 3: C1-C2-C4-C5 -176°; C2-C4-C5-O6 -96°; C4-C5-S7-C8 -176°; C5-S7-C8-C9 79°; S7-C8-C9-Cl10 178°, 0.43
- 4: C1-C2-C4-C5 64°; C2-C4-C5-O6 49°; C4-C5-S7-C8 -178°; C5-S7-C8-C9 78°; S7-C8-C9-Cl10 65°, 0.59
- 5: C1-C2-C4-C5 67°; C2-C4-C5-O6 -70°; C4-C5-S7-C8 -178°; C5-S7-C8-C9 79°; S7-C8-C9-Cl10 178°, 1.08

**CSc1ccc(-c2ccccc2)[nH]1**

- 1: C1-S2-C3-C4 92°; C5-C6-C7-C8 -157°, 0.00
- 2: C1-S2-C3-C4 89°; C5-C6-C7-C8 -27°, 0.03
- 3: C1-S2-C3-C4 -9°; C5-C6-C7-C8 -24°, 2.00

**CC#C[C@H](CO)CCC(=O)O**

- 1: C3-C4-C5-O6 57°; C4-C5-O6-H18 -54°; C3-C4-C7-C8 -61°; C4-C7-C8-C9 -70°; C7-C8-C9-O10 -10°, 0.00
- 2: C3-C4-C5-O6 -59°; C4-C5-O6-H18 57°; C3-C4-C7-C8 -59°; C4-C7-C8-C9 -179°; C7-C8-C9-O10 0°, 0.83
- 3: C3-C4-C5-O6 -54°; C4-C5-O6-H18 55°; C3-C4-C7-C8 58°; C4-C7-C8-C9 -174°; C7-C8-C9-O10 -1°, 1.30
- 4: C3-C4-C5-O6 -65°; C4-C5-O6-H18 59°; C3-C4-C7-C8 178°; C4-C7-C8-C9 55°; C7-C8-C9-O10 -106°, 1.32
- 5: C3-C4-C5-O6 -59°; C4-C5-O6-H18 56°; C3-C4-C7-C8 -54°; C4-C7-C8-C9 78°; C7-C8-C9-O10 -136°, 1.62

**CCc1n[nH]c(CO)c1OC**

- 1: C1-C2-C3-N4 -105°; N5-C6-C7-O8 55°; C6-C7-O8-H20 59°; C6-C9-O10-C11 -94°, 0.00
- 2: C1-C2-C3-N4 118°; N5-C6-C7-O8 -54°; C6-C7-O8-H20 -60°; C6-C9-O10-C11 110°, 0.04
- 3: C1-C2-C3-N4 70°; N5-C6-C7-O8 49°; C6-C7-O8-H20 60°; C6-C9-O10-C11 -102°, 0.08
- 4: C1-C2-C3-N4 -122°; N5-C6-C7-O8 -46°; C6-C7-O8-H20 -61°; C6-C9-O10-C11 -121°, 0.27
- 5: C1-C2-C3-N4 26°; N5-C6-C7-O8 -53°; C6-C7-O8-H20 -55°; C6-C9-O10-C11 -93°, 0.88